Computed heats of reaction (isolated molecules, 298.15 K, ±3 kJ/mol)

reaction	type	ΔH (kJ/mol)	Gibbs energy of reaction (kJ/mol)
BrN1CC1 + ClCl → ClC1CN1Br + Cl	chlorination of a saturated carbon	-118	-116
CN(C)C=CC(O)B(O)O + ClCl → CN(C=CC(O)B(O)O)CCl + Cl	chlorination of a saturated carbon	-138	-134
CN(C)C=CC(O)B(O)O + ClCl → CN(C)C=CC(O)(Cl)B(O)O + Cl	chlorination of a saturated carbon	-139	-136
CN(C)C=CC(O)B(O)O → CN(C)C=CC(=O)B(O)O + [H][H]	loss of hydrogen from the alcohol	40	3
CN(C)C=CC(O)B(O)O + C → CC=CN(C)C + OCB(O)O	exchange of groups with methane	25	16
O=C(C=CCCl)CS + O → O=C(CS)C(O)CCCl	addition of water to the C=C bond	-50	0
O=C(C=CCCl)CS + O → OC(O)(C=CCCl)CS	hydration of the carbonyl group	-30	22
O=C(C=CCCl)CS + CO → COC(O)(C=CCCl)CS	addition of methanol to the carbonyl group	-47	9
O=C(C=CCCl)CS + Br → O=C(CS)C(Br)CCCl	addition of hydrogen bromide to the C=C bond	-70	-22
CC(C)(C)CC(=N)C=O + C#N → CC(C)(C)CC(=N)C(O)C#N	addition of hydrogen cyanide to the carbonyl group	-62	-15
CC(C)(C)CC(=N)C=O + ClCl → CC(C)(C)C(Cl)C(=N)C=O + Cl	chlorination of a saturated carbon	-119	-115
CC(C)(C)CC(=N)C=O + CN → CN=CC(=N)CC(C)(C)C + O	imine formation with methylamine	-21	-16
CC(C)(C)CC(=N)C=O + ClCl → CC(C)(CCl)CC(=N)C=O + Cl	chlorination of a saturated carbon	-124	-120